**Geometry of CO[C@@]1(Cl)CN[C@H]2[C@@H](CN)CCO[C@@]21N[C@H]1CCC[C@H]1F, C14H25ClFN3O2 (calculated, isolated molecules, Å, at the energy minimum)**

46
CO[C@@]1(Cl)CN[C@H]2[C@@H](CN)CCO[C@@]21N[C@H]1CCC[C@H]1F C14H25ClFN3O2
C 1.08 3.21 0.84
O 1.63 1.95 1.24
C 1.98 1.10 0.22
Cl 3.11 1.96 -0.93
C 2.70 -0.13 0.80
N 2.38 -1.26 -0.11
C 1.64 -0.70 -1.24
C 0.81 -1.63 -2.12
C -0.12 -2.63 -1.43
N -0.54 -3.75 -2.27
C 0.07 -0.68 -3.08
C -0.66 0.45 -2.37
O 0.20 1.22 -1.52
C 0.83 0.40 -0.58
N -0.13 -0.20 0.30
C -1.01 0.58 1.14
C -2.46 0.08 1.12
C -3.11 0.81 2.29
C -1.98 0.95 3.34
C -0.69 0.55 2.64
F -0.39 -0.78 2.97
H 0.41 3.10 -0.01
H 0.54 3.59 1.71
H 1.88 3.90 0.58
H 3.76 0.06 0.88
H 2.29 -0.31 1.79
H 3.22 -1.72 -0.41
H 2.31 -0.18 -1.94
H 1.51 -2.22 -2.72
H 0.39 -3.05 -0.56
H -1.01 -2.14 -1.06
H -1.04 -3.42 -3.08
H 0.27 -4.25 -2.62
H 0.79 -0.24 -3.78
H -0.66 -1.23 -3.68
H -1.49 0.06 -1.77
H -1.05 1.16 -3.09
H 0.23 -1.02 0.78
H -1.00 1.62 0.81
H -2.95 0.28 0.16
H -2.46 -1.00 1.28
H -3.44 1.80 1.97
H -3.98 0.29 2.69
H -1.91 1.97 3.72
H -2.13 0.30 4.20
H 0.18 1.13 2.91

Rotational constants (GHz): 0.339, 0.282, 0.203